Calculated positions (Å), a relaxed molecule. Atoms in the order of the SMILES, hydrogens last

Positions:
C1 2.042 -0.252 -3.411
C2 1.597 -0.735 -2.253
C3 0.143 -0.768 -1.876
O4 -0.282 -2.102 -1.629
C5 -0.105 0.050 -0.647
C6 -0.562 -0.453 0.505
C7 -0.791 0.328 1.696
C8 -1.251 -0.015 2.933
C9 -1.269 1.185 3.709
C10 -0.819 2.165 2.888
O11 -0.522 1.666 1.659
H12 3.095 -0.239 -3.652
H13 1.359 0.153 -4.146
H14 2.279 -1.140 -1.514
H15 -0.436 -0.336 -2.703
H16 -0.042 -2.625 -2.397
H17 0.123 1.104 -0.731
H18 -0.788 -1.507 0.577
H19 -1.541 -1.003 3.242
H20 -1.574 1.304 4.733
H21 -0.659 3.219 3.017

SMILES: C=C[C@@H](O)/C=C/c1ccco1